Bond dissociation enthalpies, calculated (gas phase, 298.15 K, some bonds left out, ±0.5 kcal/mol)

C#CCc1ccc(Cl)o1:

bond: radicals formed, bond dissociation enthalpy (kcal/mol)
C-C: [C]#C + [CH2]c1ccc(Cl)o1, 106.1
C-C: C#C[CH2] + Clc1cc[c]o1, 98.7
C-Cl: C#CCc1cc[c]o1 + [Cl], 99.3
C-H: [C]#CCc1ccc(Cl)o1 + [H], 132.5
C-H: C#C[CH]c1ccc(Cl)o1 + [H], 75.5
C-H: C#CCc1[c]cc(Cl)o1 + [H], 119.2
C-H: C#CCc1c[c]c(Cl)o1 + [H], 121.1

C#CCc1ccc(SC)o1:

C-C: [C]#C + [CH2]c1ccc(SC)o1, 107.0
C-C: C#C[CH2] + CSc1cc[c]o1, 98.5
C-S: C#CCc1cc[c]o1 + C[S], 93.2
C-S: C#CCc1ccc([S])o1 + [CH3], 58.2
C-H: [C]#CCc1ccc(SC)o1 + [H], 133.4
C-H: C#C[CH]c1ccc(SC)o1 + [H], 76.3
C-H: C#CCc1[c]cc(SC)o1 + [H], 119.7
C-H: C#CCc1c[c]c(SC)o1 + [H], 120.2
C-H: C#CCc1ccc(S[CH2])o1 + [H], 95.2

C#CCc1ccc([SiH3])o1:

C-C: [C]#C + [CH2]c1ccc([SiH3])o1, 107.5
C-C: C#C[CH2] + [SiH3]c1cc[c]o1, 98.6
C-Si: C#CCc1cc[c]o1 + [SiH3], 106.5
C-H: [C]#CCc1ccc([SiH3])o1 + [H], 132.7
C-H: C#C[CH]c1ccc([SiH3])o1 + [H], 76.7
C-H: C#CCc1[c]cc([SiH3])o1 + [H], 119.9
C-H: C#CCc1c[c]c([SiH3])o1 + [H], 119.3
Si-H: C#CCc1ccc([SiH2])o1 + [H], 89.4

C#Cc1ccc(-c2ccc(F)cc2)o1:

C-C: [C]#C + Fc1ccc(-c2cc[c]o2)cc1, 147.2
C-C: C#Cc1cc[c]o1 + Fc1cc[c]cc1, 128.6
C-F: C#Cc1ccc(-c2cc[c]cc2)o1 + [F], 126.6
C-H: [C]#Cc1ccc(-c2ccc(F)cc2)o1 + [H], 122.3
C-H: C#Cc1[c]cc(-c2ccc(F)cc2)o1 + [H], 120.5
C-H: C#Cc1c[c]c(-c2ccc(F)cc2)o1 + [H], 119.8
C-H: C#Cc1ccc(-c2[c]cc(F)cc2)o1 + [H], 113.1
C-H: C#Cc1ccc(-c2c[c]c(F)cc2)o1 + [H], 115.3

C#Cc1ccc(C(=O)OO)o1:

C-C: [C]#C + O=C(OO)c1cc[c]o1, 146.3
C-O: C#Cc1ccc([C]=O)o1 + [O]O, 80.7
O-O: C#Cc1ccc(C([O])=O)o1 + [OH], 45.7
C-H: [C]#Cc1ccc(C(=O)OO)o1 + [H], 128.9
C-H: C#Cc1[c]cc(C(=O)OO)o1 + [H], 121.2
C-H: C#Cc1c[c]c(C(=O)OO)o1 + [H], 121.4
O-H: C#Cc1ccc(C(=O)O[O])o1 + [H], 96.7

C#Cc1ccc(C(C)=O)o1:

C-C: [C]#C + CC(=O)c1cc[c]o1, 146.2
C-C: C#Cc1cc[c]o1 + C[C]=O, 106.5
C-C: C#Cc1ccc([C]=O)o1 + [CH3], 87.4
C-H: [C]#Cc1ccc(C(C)=O)o1 + [H], 126.4
C-H: C#Cc1[c]cc(C(C)=O)o1 + [H], 120.6
C-H: C#Cc1c[c]c(C(C)=O)o1 + [H], 121.3
C-H: C#Cc1ccc(C([CH2])=O)o1 + [H], 96.0